# Computed bond strengths (isolated molecules, 298.15 K, ±0.03 eV)

## N#Cc1ccc(CC(C(=O)O)C(F)F)cc1

{"bond": "C-C", "radicals_formed": "[C]#N + O=C(O)C(Cc1cc[c]cc1)C(F)F", "bond_dissociation_enthalpy_ev": 5.801}
{"bond": "C-F", "radicals_formed": "N#Cc1ccc(CC([CH]F)C(=O)O)cc1 + fluorine atom ([F])", "bond_dissociation_enthalpy_ev": 5.236}
{"bond": "C-H", "radicals_formed": "N#Cc1[c]cc(CC(C(=O)O)C(F)F)cc1 + hydrogen atom ([H])", "bond_dissociation_enthalpy_ev": 4.969}
{"bond": "C-H", "radicals_formed": "N#Cc1c[c]c(CC(C(=O)O)C(F)F)cc1 + hydrogen atom ([H])", "bond_dissociation_enthalpy_ev": 4.918}
{"bond": "O-H", "radicals_formed": "N#Cc1ccc(CC(C([O])=O)C(F)F)cc1 + hydrogen atom ([H])", "bond_dissociation_enthalpy_ev": 4.844}
{"bond": "C-O", "radicals_formed": "N#Cc1ccc(CC([C]=O)C(F)F)cc1 + hydroxyl radical ([OH])", "bond_dissociation_enthalpy_ev": 4.789}
{"bond": "C-C", "radicals_formed": "N#Cc1cc[c]cc1 + [CH2]C(C(=O)O)C(F)F", "bond_dissociation_enthalpy_ev": 4.538}
{"bond": "C-H", "radicals_formed": "N#Cc1ccc(CC([C](F)F)C(=O)O)cc1 + hydrogen atom ([H])", "bond_dissociation_enthalpy_ev": 4.448}
{"bond": "C-H", "radicals_formed": "N#Cc1ccc(C[C](C(=O)O)C(F)F)cc1 + hydrogen atom ([H])", "bond_dissociation_enthalpy_ev": 4.089}
{"bond": "C-C", "radicals_formed": "N#Cc1ccc(C[CH]C(F)F)cc1 + O=[C]O", "bond_dissociation_enthalpy_ev": 3.958}
{"bond": "C-H", "radicals_formed": "N#Cc1ccc([CH]C(C(=O)O)C(F)F)cc1 + hydrogen atom ([H])", "bond_dissociation_enthalpy_ev": 3.893}
{"bond": "C-C", "radicals_formed": "N#Cc1ccc(C[CH]C(=O)O)cc1 + F[CH]F", "bond_dissociation_enthalpy_ev": 3.759}
{"bond": "C-C", "radicals_formed": "[CH2]c1ccc(C#N)cc1 + O=C(O)[CH]C(F)F", "bond_dissociation_enthalpy_ev": 3.210}

## N#Cc1ccc(CC(C(=O)O)C2CC2)cc1

{"bond": "C-C", "radicals_formed": "[C]#N + O=C(O)C(Cc1cc[c]cc1)C1CC1", "bond_dissociation_enthalpy_ev": 5.827}
{"bond": "C-H", "radicals_formed": "N#Cc1[c]cc(CC(C(=O)O)C2CC2)cc1 + hydrogen atom ([H])", "bond_dissociation_enthalpy_ev": 4.958}
{"bond": "C-H", "radicals_formed": "N#Cc1c[c]c(CC(C(=O)O)C2CC2)cc1 + hydrogen atom ([H])", "bond_dissociation_enthalpy_ev": 4.953}
{"bond": "O-H", "radicals_formed": "N#Cc1ccc(CC(C([O])=O)C2CC2)cc1 + hydrogen atom ([H])", "bond_dissociation_enthalpy_ev": 4.773}
{"bond": "C-O", "radicals_formed": "N#Cc1ccc(CC([C]=O)C2CC2)cc1 + hydroxyl radical ([OH])", "bond_dissociation_enthalpy_ev": 4.771}
{"bond": "C-H", "radicals_formed": "N#Cc1ccc(CC(C(=O)O)C2[CH]C2)cc1 + hydrogen atom ([H])", "bond_dissociation_enthalpy_ev": 4.743}
{"bond": "C-H", "radicals_formed": "N#Cc1ccc(CC([C]2CC2)C(=O)O)cc1 + hydrogen atom ([H])", "bond_dissociation_enthalpy_ev": 4.665}
{"bond": "C-C", "radicals_formed": "N#Cc1cc[c]cc1 + [CH2]C(C(=O)O)C1CC1", "bond_dissociation_enthalpy_ev": 4.587}
{"bond": "C-C", "radicals_formed": "N#Cc1ccc(C[CH]C(=O)O)cc1 + [CH]1CC1", "bond_dissociation_enthalpy_ev": 4.031}
{"bond": "C-C", "radicals_formed": "N#Cc1ccc(C[CH]C2CC2)cc1 + O=[C]O", "bond_dissociation_enthalpy_ev": 3.910}
{"bond": "C-H", "radicals_formed": "N#Cc1ccc([CH]C(C(=O)O)C2CC2)cc1 + hydrogen atom ([H])", "bond_dissociation_enthalpy_ev": 3.895}
{"bond": "C-H", "radicals_formed": "N#Cc1ccc(C[C](C(=O)O)C2CC2)cc1 + hydrogen atom ([H])", "bond_dissociation_enthalpy_ev": 3.858}
{"bond": "C-C", "radicals_formed": "[CH2]c1ccc(C#N)cc1 + O=C(O)[CH]C1CC1", "bond_dissociation_enthalpy_ev": 2.931}